**Enthalpies of isomers (computed, gas phase, 298.15 K)**

**C9H8N2O (±0.5 kcal/mol)**

| isomer | ΔH relative to the lowest isomer listed (kcal/mol) |
| --- | --- |
| Oc1c[nH]c(-c2ccccc2)n1 | 0.0 |
| N#CCC(=O)Nc1ccccc1 | 0.2 |
| CC(=O)n1cc2ccccc2n1 | 10.7 |
| Oc1ccc(-c2ccncc2)[nH]1 | 12.1 |
| O=C/N=C/C=C/c1ccncc1 | 31.4 |
| N#Cc1ccc([C@@H]2N[C@@H]2O)cc1 | 33.9 |
| ONc1cnc2ccccc2c1 | 37.6 |
| C=C/C=C(\CC#N)C(=O)CC#N | 42.6 |

**C7H11F (±0.18 kcal/mol)**

| isomer | ΔH relative to the lowest isomer listed (kcal/mol) |
| --- | --- |
| C=C[C@@H]1CCC[C@@H]1F | 0.0 |
| C=C[C@@H]1CCC[C@H]1F | 1.2 |

**C10H12O2 (±0.2 kcal/mol)**

| isomer | ΔH relative to the lowest isomer listed (kcal/mol) |
| --- | --- |
| C#C/C(O)=C/C(=O)CC1CCC1 | 0.0 |
| C#C/C(O)=C\C(=O)CC1CCC1 | 9.7 |

**C13H14N2OS (±0.3 kcal/mol)**

| isomer | ΔH relative to the lowest isomer listed (kcal/mol) |
| --- | --- |
| C=C[C@@H](N/C=C\[S@@](C)=O)c1ccc(C#N)cc1 | 0.0 |
| C=C[C@@H](N/C=C\[S@](C)=O)c1ccc(C#N)cc1 | 1.6 |
| C=C[C@@H](N/C=C/[S@](C)=O)c1ccc(C#N)cc1 | 2.3 |
| C=C[C@@H](N/C=C/[S@@](C)=O)c1ccc(C#N)cc1 | 2.7 |

**C10H16O3 (±0.2 kcal/mol)**

| isomer | ΔH relative to the lowest isomer listed (kcal/mol) |
| --- | --- |
| COC(=O)CC(=O)/C=C/C(C)(C)C | 0.0 |
| COC(=O)CC(=O)/C=C\C(C)(C)C | 6.1 |

**C6H14ClNSi (±0.19 kcal/mol)**

| isomer | ΔH relative to the lowest isomer listed (kcal/mol) |
| --- | --- |
| C[Si](C)(C)[N@@]1C[C@@H]1CCl | 0.0 |
| C[Si](C)(C)[N@@]1C[C@H]1CCl | 1.6 |

**C9H10O3 (±0.2 kcal/mol)**

| isomer | ΔH relative to the lowest isomer listed (kcal/mol) |
| --- | --- |
| C=C/C=C(\OC(C)=O)C(=O)C=C | 0.0 |
| C=C/C=C(/OC(C)=O)C(=O)C=C | 2.6 |

**C16H22N2O3 (±0.3 kcal/mol)**

| isomer | ΔH relative to the lowest isomer listed (kcal/mol) |
| --- | --- |
| c1cnc2c(c1)C[C@@H]1OCC[C@H](CO[C@@H]3CCCN3)[C@@H]1O2 | 0.0 |
| c1cnc2c(c1)C[C@@H]1OCC[C@@H](CO[C@@H]3CCCN3)[C@H]1O2 | 1.4 |
| c1cnc2c(c1)C[C@@H]1OCC[C@@H](CO[C@H]3CCCN3)[C@@H]1O2 | 2.6 |
| c1cnc2c(c1)C[C@@H]1OCC[C@@H](CO[C@@H]3CCCN3)[C@@H]1O2 | 3.6 |